Bond lengths and angles, computed (gas phase, atoms numbered as in the SMILES, hydrogens last)

**NC(=O)c1c(O)nc(OC(F)(F)F)nc1CO**

bond: length (Å)
N1-C2: 1.343
C2=O3: 1.237
C2-C4: 1.487
C4:C5: 1.420
C5-O6: 1.310
C5:N7: 1.331
N7:C8: 1.311
C8-O9: 1.363
O9-C10: 1.368
C10-F11: 1.323
C10-F12: 1.322
C10-F13: 1.321
C8:N14: 1.324
N14:C15: 1.337
C15-C16: 1.510
C16-O17: 1.427
C15:C4: 1.397

angle: value (degrees)
N1-C2-O3: 121.0
N1-C2-C4: 119.0
O3-C2-C4: 120.0
C2-C4-C5: 117.6
C2-C4-C15: 127.0
C5-C4-C15: 115.4
C4-C5-O6: 122.4
C4-C5-N7: 121.9
O6-C5-N7: 115.7
C5-N7-C8: 115.6
N7-C8-O9: 119.0
N7-C8-N14: 129.2
O9-C8-N14: 111.8
C8-O9-C10: 120.2

**NC(=O)c1c(OC(=O)[C@H](Sc2nnns2)S(N)(=O)=O)ccnc1F**

bond: length (Å)
N1-C2: 1.339
C2=O3: 1.224
C2-C4: 1.498
C4:C5: 1.393
C5-O6: 1.379
O6-C7: 1.362
C7=O8: 1.192
C7-C9: 1.516
C9-S10: 1.806
S10-C11: 1.730
C11:N12: 1.316
N12:N13: 1.357
N13:N14: 1.271
N14:S15: 1.691
C9-S16: 1.822
S16-N17: 1.601
S16=O18: 1.423
S16=O19: 1.420
C5:C20: 1.386
C20:C21: 1.383
C21:N22: 1.338
N22:C23: 1.304
C23-F24: 1.337
C23:C4: 1.397
S15:C11: 1.702

angle: value (degrees)
N1-C2-O3: 122.3
N1-C2-C4: 116.9
O3-C2-C4: 120.8
C2-C4-C5: 121.6
C2-C4-C23: 124.1
C5-C4-C23: 114.2
C4-C5-O6: 122.6
C4-C5-C20: 121.0
O6-C5-C20: 116.5
C5-O6-C7: 116.7
O6-C7-O8: 124.7
O6-C7-C9: 108.7
O8-C7-C9: 126.6
C7-C9-S10: 111.5

**NC(=O)c1c(OC(F)(F)F)cncc1C(=O)[C@H]1SCC[C@@H]1N**

bond: length (Å)
N1-C2: 1.349
C2=O3: 1.220
C2-C4: 1.506
C4:C5: 1.393
C5-O6: 1.400
O6-C7: 1.360
C7-F8: 1.319
C7-F9: 1.328
C7-F10: 1.327
C5:C11: 1.386
C11:N12: 1.331
N12:C13: 1.332
C13:C14: 1.395
C14-C15: 1.508
C15=O16: 1.209
C15-C17: 1.514
C17-S18: 1.833
S18-C19: 1.829
C19-C20: 1.525
C20-C21: 1.523
C21-N22: 1.457
C14:C4: 1.397
C21-C17: 1.536

angle: value (degrees)
N1-C2-O3: 122.7
N1-C2-C4: 117.8
O3-C2-C4: 119.4
C2-C4-C5: 126.0
C2-C4-C14: 117.9
C5-C4-C14: 116.0
C4-C5-O6: 120.7
C4-C5-C11: 121.0
O6-C5-C11: 118.3
C5-O6-C7: 115.8
O6-C7-F8: 107.1
O6-C7-F9: 111.9
O6-C7-F10: 112.2
F8-C7-F9: 109.0

**NC(=O)c1c(OCc2ccccc2)ccc2ccccc12**

bond: length (Å)
N1-C2: 1.359
C2=O3: 1.219
C2-C4: 1.502
C4:C5: 1.378
C5-O6: 1.380
O6-C7: 1.444
C7-C8: 1.499
C8:C9: 1.395
C9:C10: 1.389
C10:C11: 1.392
C11:C12: 1.390
C12:C13: 1.391
C5:C14: 1.410
C14:C15: 1.366
C15:C16: 1.417
C16:C17: 1.416
C17:C18: 1.370
C18:C19: 1.411
C19:C20: 1.372
C20:C21: 1.419
C21:C4: 1.430
C13:C8: 1.393
C21:C16: 1.420

angle: value (degrees)
N1-C2-O3: 122.3
N1-C2-C4: 115.3
O3-C2-C4: 122.3
C2-C4-C5: 121.0
C2-C4-C21: 119.7
C5-C4-C21: 119.3
C4-C5-O6: 121.7
C4-C5-C14: 121.5
O6-C5-C14: 116.8
C5-O6-C7: 113.9
O6-C7-C8: 111.9
C7-C8-C9: 120.2
C7-C8-C13: 120.3
C9-C8-C13: 119.4

**NC(=O)c1c[nH]c2c(N)ccc(N)c12**

bond: length (Å)
N1-C2: 1.370
C2=O3: 1.223
C2-C4: 1.469
C4:C5: 1.377
C5:N6: 1.362
N6:C7: 1.374
C7:C8: 1.397
C8-N9: 1.429
C8:C10: 1.381
C10:C11: 1.404
C11:C12: 1.391
C12-N13: 1.383
C12:C14: 1.415
C14:C4: 1.446
C14:C7: 1.405

angle: value (degrees)
N1-C2-O3: 120.7
N1-C2-C4: 115.4
O3-C2-C4: 123.8
C2-C4-C5: 124.0
C2-C4-C14: 129.1
C5-C4-C14: 106.8
C4-C5-N6: 109.5
C5-N6-C7: 109.4
N6-C7-C8: 127.2
N6-C7-C14: 108.2
C8-C7-C14: 124.6
C7-C8-N9: 118.5
C7-C8-C10: 115.5
N9-C8-C10: 126.0

**NC(=O)c1c[nH]nn1**

bond: length (Å)
N1-C2: 1.351
C2=O3: 1.218
C2-C4: 1.479
C4:C5: 1.370
C5:N6: 1.346
N6:N7: 1.344
N7:N8: 1.298
N8:C4: 1.363

angle: value (degrees)
N1-C2-O3: 124.6
N1-C2-C4: 113.9
O3-C2-C4: 121.5
C2-C4-C5: 127.9
C2-C4-N8: 123.4
C5-C4-N8: 108.7
C4-C5-N6: 103.5
C5-N6-N7: 111.9
N6-N7-N8: 106.7
N7-N8-C4: 109.2